Snake of single atoms of Be and O, Be6O6, calculated:

Start (Å):
O (0.00, -0.14, -0.04); Be (0.93, 1.54, 0.02); O (2.36, 2.34, -0.05); Be (3.60, 1.32, 0.01); O (4.60, -0.16, -0.04); Be (5.60, -1.69, 0.06); O (7.05, -2.24, 0.07); Be (8.36, -1.03, 0.08); O (9.19, 0.54, -0.00); Be (10.17, 1.85, 0.04); O (11.71, 2.22, 0.11); Be (12.86, 0.87, -0.04)

Relaxed: Be6O6
Energy released: 11.7 eV, ±2%


Spider of single atoms of O and P, P22O17:

Start (Å):
P (1.72, -0.01, -0.07); P (1.01, 1.25, -0.04); O (-0.34, 1.48, -0.17); P (-1.20, 0.65, 0.04); O (-1.22, -0.60, 0.09); P (-0.24, -1.45, 0.01); O (0.94, -1.18, 0.03); O (2.85, 1.10, 0.76); O (4.03, 1.76, 1.16); P (5.08, 2.15, 0.02); P (5.98, 2.50, -1.06); O (1.11, 2.82, 0.74); P (1.71, 4.08, 1.25); O (2.01, 4.99, 0.07); P (2.41, 5.90, -1.09); O (-1.14, 2.91, 0.82); P (-1.66, 4.04, 1.31); P (-2.17, 4.94, 0.02); P (-2.50, 5.92, -1.11); O (-2.77, 1.19, 0.54); P (-4.13, 1.59, 1.20); O (-4.97, 1.92, 0.15); P (-5.87, 2.40, -1.05); O (-2.82, -1.23, 0.76); O (-4.05, -1.74, 1.24); P (-4.81, -2.16, 0.14); O (-5.90, -2.49, -1.12); P (-1.11, -2.82, 0.81); P (-1.73, -3.98, 1.22); O (-1.97, -4.95, 0.11); P (-2.40, -5.94, -1.03); O (1.13, -2.77, 0.70); O (1.60, -3.96, 1.22); P (2.13, -4.88, 0.09); P (2.63, -5.87, -1.09); P (2.83, -1.20, 0.79); P (4.02, -1.57, 1.25); O (4.96, -2.04, 0.00); P (5.95, -2.51, -1.20)

Relaxed: P20O16 and P2O
Energy released: 3086 kcal/mol, ±2%

Heated to 2200 K, 1.5 ps at each temperature: P12O10, P4O3, P2O3, P2O and P2


Tree of single atoms of Cl, Na and O, Na2Cl6O4:

Start (Å):
Cl (0.02, 0.01, -0.02); Cl (0.01, 2.25, 0.04); Cl (0.04, 4.75, -0.03); Cl (0.02, 7.02, -0.07); Cl (-0.02, 9.32, 0.07); Cl (-0.00, 11.75, 0.04); O (-4.95, 5.02, -0.06); O (-2.54, 4.16, 0.03); O (2.39, 4.15, -0.04); O (5.06, 4.99, 0.04); Na (-3.45, 9.23, 0.11); Na (3.34, 9.27, 0.05)

Relaxed: Na2Cl2, 2 Cl2 (chlorine) and 2 O2
Energy released: 15.1 eV, ±2%


Wheel of single atoms of S, S27:

Start (Å):
S 5.34 0.04 -0.14
S 5.00 1.86 -0.06
S 3.98 3.43 -0.02
S 2.68 4.73 -0.14
S 0.95 5.14 0.04
S -0.78 5.10 0.02
S -2.65 4.74 -0.06
S -4.02 3.38 -0.04
S -4.92 1.81 0.08
S -5.40 -0.05 -0.06
S -4.91 -1.81 0.01
S -3.97 -3.32 -0.03
S -2.66 -4.75 -0.08
S -0.92 -5.08 -0.07
S 0.83 -5.21 -0.04
S 2.67 -4.72 0.06
S 3.98 -3.25 0.02
S 4.92 -1.78 0.04
S -3.64 -0.05 0.04
S -1.89 -0.07 -0.00
S 0.05 -0.05 -0.09
S 1.91 0.01 0.09
S 3.60 0.02 0.04
S 0.02 -3.53 0.02
S 0.11 -1.74 0.03
S -0.05 1.84 0.10
S -0.02 3.64 -0.10

Relaxed: S10, 2 S5, S4 and S3
Energy released: 6110 kJ/mol, ±2%

Heated to 2200 K, 1.5 ps at each temperature: S6, S5, 2 S3 and 5 S2